Computed proton affinities (gas phase, 298.15 K, ±2 kJ/mol)

**C=C(C)C1CCC=C1SC**

ion formed: atom | proton affinity (kJ/mol)
C=C(C)C1CCC=C1[SH+]C: S | 858.5

**C=C(C)C1CCC=C1c1ccc(N)cc1**

C=C(C)C1CCC=C1c1ccc([NH3+])cc1: N | 895.0

**C=CC1CCC=C1OC(C)=O**

C=CC1CCC=C1[OH+]C(C)=O: O | 771.6